## Bond dissociation enthalpies, computed (gas phase, 298.15 K, some bonds left out, machine-learned potential, ±2 kJ/mol)

### C#CC1=CC1C1CO1

bond,radicals formed,bond dissociation enthalpy (kJ/mol)
C-C,[C]#C + [C]1=CC1C1CO1,570.1
C-H,[C]#CC1=CC1C1CO1 + [H],550.1
C-H,C#CC1=[C]C1C1CO1 + [H],450.2
C-H,C#CC1=CC1C1[CH]O1 + [H],433.3
C-H,C#CC1=CC1[C]1CO1 + [H],425.6
C-H,C#CC1=C[C]1C1CO1 + [H],412.9
C-C,C#CC1=C[CH]1 + [CH]1CO1,404.1

### C#CC1=CC1CC(=O)O

bond,radicals formed,bond dissociation enthalpy (kJ/mol)
C-C,[C]#C + O=C(O)CC1[C]=C1,570.3
C-H,[C]#CC1=CC1CC(=O)O + [H],548.7
O-H,C#CC1=CC1CC([O])=O + [H],457.9
C-O,C#CC1=CC1C[C]=O + [OH],456.3
C-H,C#CC1=[C]C1CC(=O)O + [H],450.0
C-H,C#CC1=C[C]1CC(=O)O + [H],412.5
C-H,C#CC1=CC1[CH]C(=O)O + [H],375.5
C-C,C#CC1=CC1[CH2] + O=[C]O,368.9
C-C,C#CC1=C[CH]1 + [CH2]C(=O)O,358.5

### C#CC1C=C1Oc1ccccc1

bond,radicals formed,bond dissociation enthalpy (kJ/mol)
C-H,[C]#CC1C=C1Oc1ccccc1 + [H],550.4
C-C,[C]#C + [CH]1C=C1Oc1ccccc1,512.6
C-H,C#CC1C=C1Oc1cc[c]cc1 + [H],475.6
C-H,C#CC1C=C1Oc1[c]cccc1 + [H],473.3
C-H,C#CC1C=C1Oc1c[c]ccc1 + [H],472.0
C-H,C#CC1[C]=C1Oc1ccccc1 + [H],463.4
C-H,C#C[C]1C=C1Oc1ccccc1 + [H],383.1
C-O,C#CC1[C]=C1 + [O]c1ccccc1,313.4

### C#CC1C=C1S(C)(=O)=O

bond,radicals formed,bond dissociation enthalpy (kJ/mol)
C-H,[C]#CC1C=C1S(C)(=O)=O + [H],552.2
C-C,[C]#C + CS(=O)(=O)C1=C[CH]1,496.9
C-H,C#CC1[C]=C1S(C)(=O)=O + [H],460.4
C-H,C#CC1C=C1S([CH2])(=O)=O + [H],439.7
C-H,C#C[C]1C=C1S(C)(=O)=O + [H],380.4
C-S,C#CC1[C]=C1 + C[S](=O)=O,312.5
C-S,C#CC1C=C1[S](=O)=O + [CH3],310.5

### C#CC1C=C1S(C)=O

bond,radicals formed,bond dissociation enthalpy (kJ/mol)
C-H,[C]#CC1C=C1S(C)=O + [H],549.9
C-C,[C]#C + CS(=O)C1=C[CH]1,501.3
C-H,C#CC1[C]=C1S(C)=O + [H],456.0
C-H,C#CC1C=C1S([CH2])=O + [H],432.6
C-H,C#C[C]1C=C1S(C)=O + [H],396.0
C-S,C#CC1[C]=C1 + C[S]=O,252.2
C-S,C#CC1C=C1[S]=O + [CH3],215.3

### C#CCC1=CC1CC#N

bond,radicals formed,bond dissociation enthalpy (kJ/mol)
C-H,[C]#CCC1=CC1CC#N + [H],559.0
C-C,C#CCC1=CC1[CH2] + [C]#N,491.0
C-H,C#CCC1=[C]C1CC#N + [H],458.2
C-C,[C]#C + [CH2]C1=CC1CC#N,455.6
C-H,C#CCC1=C[C]1CC#N + [H],417.1
C-C,C#C[CH2] + N#CCC1[C]=C1,375.6
C-H,C#CCC1=CC1[CH]C#N + [H],374.7
C-C,C#CCC1=C[CH]1 + [CH2]C#N,351.9
C-H,C#C[CH]C1=CC1CC#N + [H],330.1